# Conformers (calculated, gas phase, atoms numbered as in the SMILES, hydrogens last, ±0.4 kJ/mol)

## O=C/C=C\C(=O)OC[SiH3]

conformer,shape,energy above the lowest (kJ/mol)
1,O1-C2-C3-C4 180°; C3-C4-C5-O6 0°; C4-C5-O7-C8 180°; C5-O7-C8-Si9 180°,0.00
2,O1-C2-C3-C4 -180°; C3-C4-C5-O6 -2°; C4-C5-O7-C8 -180°; C5-O7-C8-Si9 87°,1.02
3,O1-C2-C3-C4 -177°; C3-C4-C5-O6 -160°; C4-C5-O7-C8 180°; C5-O7-C8-Si9 -176°,6.05
4,O1-C2-C3-C4 -179°; C3-C4-C5-O6 -171°; C4-C5-O7-C8 179°; C5-O7-C8-Si9 -85°,7.36
5,O1-C2-C3-C4 -12°; C3-C4-C5-O6 110°; C4-C5-O7-C8 174°; C5-O7-C8-Si9 -178°,16.21

## CCOC[C@](C)(c1nnnc2nncnc12)S(C)(=O)=O

conformer,shape,energy above the lowest (kJ/mol)
1,C1-C2-O3-C4 180°; C2-O3-C4-C5 -179°; O3-C4-C5-C6 167°; C4-C5-C7-N8 -120°; C4-C5-S17-C18 67°,0.00
2,C1-C2-O3-C4 -178°; C2-O3-C4-C5 174°; O3-C4-C5-C6 60°; C4-C5-C7-N8 -30°; C4-C5-S17-C18 48°,0.95
3,C1-C2-O3-C4 179°; C2-O3-C4-C5 -173°; O3-C4-C5-C6 -55°; C4-C5-C7-N8 -16°; C4-C5-S17-C18 -83°,2.77
4,C1-C2-O3-C4 68°; C2-O3-C4-C5 162°; O3-C4-C5-C6 59°; C4-C5-C7-N8 -29°; C4-C5-S17-C18 48°,4.89
5,C1-C2-O3-C4 -180°; C2-O3-C4-C5 176°; O3-C4-C5-C6 78°; C4-C5-C7-N8 143°; C4-C5-S17-C18 71°,6.52

## C=CCOCOCc1cccs1

conformer,shape,energy above the lowest (kJ/mol)
1,C1-C2-C3-O4 121°; C2-C3-O4-C5 -70°; C3-O4-C5-O6 -65°; O4-C5-O6-C7 -62°; C5-O6-C7-C8 94°,0.00
2,C1-C2-C3-O4 122°; C2-C3-O4-C5 -71°; C3-O4-C5-O6 -66°; O4-C5-O6-C7 -63°; C5-O6-C7-C8 -66°,0.40
3,C1-C2-C3-O4 2°; C2-C3-O4-C5 -179°; C3-O4-C5-O6 67°; O4-C5-O6-C7 65°; C5-O6-C7-C8 173°,1.39
4,C1-C2-C3-O4 -5°; C2-C3-O4-C5 -88°; C3-O4-C5-O6 -67°; O4-C5-O6-C7 -61°; C5-O6-C7-C8 92°,1.99
5,C1-C2-C3-O4 -114°; C2-C3-O4-C5 -88°; C3-O4-C5-O6 67°; O4-C5-O6-C7 66°; C5-O6-C7-C8 -175°,2.54

## COC(=O)c1ccc(OC(C)=O)o1

conformer,shape,energy above the lowest (kJ/mol)
1,C1-O2-C3-O4 0°; O2-C3-C5-C6 -180°; C7-C8-O9-C10 2°; C8-O9-C10-C11 180°,0.00
2,C1-O2-C3-O4 0°; O2-C3-C5-C6 0°; C7-C8-O9-C10 0°; C8-O9-C10-C11 180°,0.14
3,C1-O2-C3-O4 0°; O2-C3-C5-C6 -180°; C7-C8-O9-C10 -103°; C8-O9-C10-C11 -178°,2.44
4,C1-O2-C3-O4 -1°; O2-C3-C5-C6 0°; C7-C8-O9-C10 -104°; C8-O9-C10-C11 -176°,3.06

## CC(C)[C@]1(NCc2ncc(B(O)O)s2)CCCO1

conformer,shape,energy above the lowest (kJ/mol)
1,C1-C2-C4-N5 66°; C2-C4-N5-C6 175°; C4-N5-C6-C7 93°; N5-C6-C7-N8 -146°; C9-C10-B11-O12 -2°,0.00
2,C1-C2-C4-N5 -65°; C2-C4-N5-C6 177°; C4-N5-C6-C7 102°; N5-C6-C7-N8 -165°; C9-C10-B11-O12 -1°,12.51
3,C1-C2-C4-N5 179°; C2-C4-N5-C6 49°; C4-N5-C6-C7 82°; N5-C6-C7-N8 -141°; C9-C10-B11-O12 -16°,18.93
4,C1-C2-C4-N5 58°; C2-C4-N5-C6 64°; C4-N5-C6-C7 162°; N5-C6-C7-N8 106°; C9-C10-B11-O12 179°,20.04
5,C1-C2-C4-N5 -175°; C2-C4-N5-C6 -56°; C4-N5-C6-C7 179°; N5-C6-C7-N8 -78°; C9-C10-B11-O12 180°,21.27

## COc1ccc(S(=O)(=O)Nc2cccc3ccccc23)c(F)c1

conformer,shape,energy above the lowest (kJ/mol)
1,C1-O2-C3-C4 -1°; C5-C6-S7-O8 -3°; C6-S7-N10-C11 -56°; S7-N10-C11-C12 -65°,0.00
2,C1-O2-C3-C4 0°; C5-C6-S7-O8 -137°; C6-S7-N10-C11 -58°; S7-N10-C11-C12 -69°,0.01
3,C1-O2-C3-C4 -179°; C5-C6-S7-O8 -137°; C6-S7-N10-C11 -56°; S7-N10-C11-C12 -67°,0.23
4,C1-O2-C3-C4 -180°; C5-C6-S7-O8 4°; C6-S7-N10-C11 53°; S7-N10-C11-C12 65°,0.32
5,C1-O2-C3-C4 0°; C5-C6-S7-O8 -145°; C6-S7-N10-C11 60°; S7-N10-C11-C12 78°,6.16